Geometry (calculated, isolated molecules, Å, at the energy minimum)

O/N=C/N1CCC[C@H](O)[C@@H]2OCC[C@@H]21, C9H16N2O3:

Rotational constants (GHz): 1.029, 0.509, 0.419

30
O/N=C/N1CCC[C@H](O)[C@@H]2OCC[C@@H]21
C 0.1459 -0.0605 -2.0859
N -1.2085 0.0324 -0.0113
H 2.1585 0.6625 -2.2151
O 1.6842 -1.0810 1.1043
C 1.6060 0.9323 -0.2021
H -1.0525 -1.3334 2.8421
C 1.5372 0.1279 -1.4963
C 1.0957 0.2126 1.0363
O -3.6071 2.3245 -1.1501
H 3.4553 0.5416 0.2174
C -0.4847 -1.3820 1.9157
C -0.8281 -0.7740 -1.1580
N -2.6668 1.2682 -1.3233
H -2.3399 1.6468 0.6796
C -0.4245 -0.0105 1.2035
O 2.9493 1.3396 0.0398
H 1.0393 1.8597 -0.3124
C 0.9802 -1.7489 2.1414
H 2.0050 -0.8439 -1.3222
H 1.1874 -2.8120 2.0571
H -0.3828 -1.6990 -0.7878
H -3.9336 2.4438 -2.0430
H 1.4404 0.7928 1.9027
H -0.2868 0.9024 -2.3608
H 1.3316 -1.3918 3.1154
H -0.8194 0.7723 1.8487
H -0.9690 -2.1045 1.2623
C -2.1028 1.0450 -0.1930
H 0.2318 -0.6417 -3.0062
H -1.7415 -1.0211 -1.6988

O/N=C\N1CCC[C@H](O)[C@H]2OCC[C@H]21, C9H16N2O3:

Rotational constants (GHz): 1.037, 0.573, 0.410

30
O/N=C\N1CCC[C@H](O)[C@H]2OCC[C@H]21
H -1.6327 -1.2897 0.4472
C -1.0421 0.7549 0.7676
H 2.0509 2.0543 1.5184
N 1.4064 -2.4355 -1.9837
C -1.8183 -0.0873 -1.3279
H -2.2636 -0.9094 -1.8834
C -1.0443 -0.5307 -0.0886
C -2.8620 0.8213 -0.7170
O 2.6073 -1.9111 -1.4525
H 2.6123 0.1463 0.0899
H -3.6992 0.2441 -0.3142
H 1.7365 -2.1275 0.6481
N 0.2896 -1.0300 -0.3781
H -1.0499 3.1265 0.7248
C 1.3515 1.2189 1.4816
H 0.5138 -1.3821 1.6674
H -3.2505 1.5672 -1.4062
O -0.1580 2.9615 1.0477
H 0.9730 1.0855 2.4992
H 2.8195 -0.3086 1.7738
C 2.0768 -0.0369 1.0209
C 0.1857 1.6572 0.6127
C 0.3715 -1.9392 -1.4108
H -1.1737 0.5313 1.8288
H 0.4853 1.6771 -0.4422
H 3.2613 -2.3239 -2.0195
H -1.1529 0.4689 -1.9890
H -0.5564 -2.2799 -1.8518
O -2.1939 1.4990 0.3429
C 1.1562 -1.2224 0.7940

CON(c1c(N)cc(CSc2ccoc2)nc1O)C(F)(F)C(F)F, C13H13F4N3O3S:

Rotational constants (GHz): 0.411, 0.122, 0.110

37
CON(c1c(N)cc(CSc2ccoc2)nc1O)C(F)(F)C(F)F
H 3.7192 -1.1204 -1.5530
H -2.1969 -3.0946 2.8113
C 1.8187 2.4746 -2.0747
C 0.8097 -1.1487 -1.1938
C -1.1816 -2.7620 3.0217
H 1.8143 2.2658 -5.3471
F -4.0548 -1.2702 2.5212
O 0.8938 0.5865 2.4735
S 2.8561 0.1572 -3.2952
O -1.1100 -1.3398 3.0267
H 1.9165 2.3011 -1.0190
N -1.3651 -2.0914 -0.7545
H 1.7526 1.0243 2.5129
N -1.4472 -0.8861 1.7224
F -4.4071 0.8745 2.7062
H -0.8782 -3.0683 4.0190
C -0.3098 -1.3161 -0.3670
C -0.3028 -0.7001 0.8908
C 3.1232 -0.2070 -1.5515
F -1.7806 1.3689 2.2377
C 0.8409 0.0157 1.2617
C 1.2179 3.6727 -3.7975
N 1.9031 0.1647 0.4850
C -2.3471 0.2057 1.8419
F -2.8580 0.4317 0.6147
C 1.7248 2.5260 -4.3075
H 0.8341 -1.5787 -2.1851
O 1.2642 3.6650 -2.4434
C 2.1230 1.7362 -3.1754
C -3.4777 -0.0902 2.8337
H -0.4921 -3.1748 2.2845
H 0.8039 4.5544 -4.2497
H 3.7207 0.5817 -1.0976
H -1.4659 -2.2623 -1.7378
C 1.8745 -0.4084 -0.7300
H -2.2204 -1.9701 -0.2415
H -3.1157 -0.1174 3.8564